# Electron affinities of radicals (calculated, isolated molecules, 298.15 K, ±2 kJ/mol)

radical,anion,electron affinity (kJ/mol)
[CH2]C(=O)OC1CCC(C(C)C)C1,[CH2-]C(=O)OC1CCC(C(C)C)C1,173
[O]Cc1ccc(C(F)(F)F)cc1,[O-]Cc1ccc(C(F)(F)F)cc1,240
CSC=COS([O])(=O)=O,CSC=COS(=O)(=O)[O-],381
Cc1ccc2nc(C[O])[nH]c2c1,Cc1ccc2nc(C[O-])[nH]c2c1,263
Cc1ccc2c(c1)[N]C(CO)=N2,Cc1ccc2nc(CO)[n-]c2c1,333
N#Cc1coc(C[O])n1,N#Cc1coc(C[O-])n1,263
O=C[CH]N=CCCc1ccccc1,O=C[CH-]N=CCCc1ccccc1,199
CN=C(C[CH]C(C)=O)OC,CN=C(C[CH-]C(C)=O)OC,197
[CH2]C(=O)CCC(=NC)OC,[CH2-]C(=O)CCC(=NC)OC,201
O=C1[CH]C(C(F)(F)F)CCN1F,O=C1[CH-]C(C(F)(F)F)CCN1F,231